**Reaction enthalpies from bond strengths, computed (isolated molecules, 298.15 K, bond dissociation enthalpies in kcal/mol, ±0.5 kcal/mol)**

O=Cc1cc(O)[nH]n1 + S -> Oc1cc(S)n[nH]1 + C=O
Broken: C-C in O=Cc1cc(O)[nH]n1 103.9, S-H in S 90.9
Formed: C-S in Oc1cc(S)n[nH]1 91.7, C-H in C=O 88.1
ΔH = 194.8 - 179.8 = 15.0 kcal/mol